Calculated bonds broken and formed (isolated molecules, 298.15 K, bond dissociation enthalpies in kJ/mol, ±2 kJ/mol)

CC(=O)OCC(=O)OCC(C)C + ammonia, N -> CC(C)CN + CC(=O)OCC(=O)O; broken C-O in CC(=O)OCC(=O)OCC(C)C 386, N-H in ammonia, N 449; formed C-N in CC(C)CN 358, O-H in CC(=O)OCC(=O)O 466; ΔH 835 - 824 = 11 kJ/mol

CC1CC(C(=O)O)CO1 + water, O -> O=C(O)C1COC(CO)C1 + hydrogen, [H][H]; broken C-H in CC1CC(C(=O)O)CO1 431, O-H in water, O 496; formed C-O in O=C(O)C1COC(CO)C1 403, H-H in hydrogen, [H][H] 435; ΔH 927 - 838 = 89 kJ/mol

O=C(NCF)NC[N+](=O)[O-] + hydrogen sulfide, S -> O=C(NCS)NC[N+](=O)[O-] + hydrogen fluoride, F; broken C-F in O=C(NCF)NC[N+](=O)[O-] 461, S-H in hydrogen sulfide, S 380; formed C-S in O=C(NCS)NC[N+](=O)[O-] 294, F-H in hydrogen fluoride, F 570; ΔH 841 - 864 = -23 kJ/mol

O=C1OCC([N+](=O)[O-])C1Cl + chloromethane, CCl -> CC1C(=O)OCC1[N+](=O)[O-] + chlorine, ClCl; broken C-Cl in O=C1OCC([N+](=O)[O-])C1Cl 317, C-Cl in chloromethane, CCl 350; formed C-C in CC1C(=O)OCC1[N+](=O)[O-] 368, Cl-Cl in chlorine, ClCl 242; ΔH 667 - 610 = 57 kJ/mol

Fc1ccc(-c2ccccc2)s1 + hydrogen chloride, Cl -> Clc1ccc(-c2ccccc2)s1 + hydrogen fluoride, F; broken C-F in Fc1ccc(-c2ccccc2)s1 517, Cl-H in hydrogen chloride, Cl 431; formed C-Cl in Clc1ccc(-c2ccccc2)s1 408, F-H in hydrogen fluoride, F 570; ΔH 948 - 978 = -30 kJ/mol